Bond lengths and angles (calculated, gas phase, atoms numbered as in the SMILES, hydrogens last)

N[C@H]1C[C@@H]1[C@H]1CO1

bond: length (Å)
- N1-C2: 1.440
- C2-C3: 1.500
- C3-C4: 1.506
- C4-C5: 1.488
- C5-C6: 1.462
- C6-O7: 1.432
- C4-C2: 1.496
- O7-C5: 1.430

angle: value (degrees)
- N1-C2-C3: 116.7
- N1-C2-C4: 116.4
- C3-C2-C4: 60.4
- C2-C3-C4: 59.7
- C3-C4-C5: 119.3
- C3-C4-C2: 59.9
- C5-C4-C2: 120.4
- C4-C5-C6: 122.0
- C4-C5-O7: 116.3
- C6-C5-O7: 59.4
- C5-C6-O7: 59.2
- C6-O7-C5: 61.4

N[C@H]1C[C@H]1Cc1ccccc1

bond: length (Å)
- N1-C2: 1.439
- C2-C3: 1.503
- C3-C4: 1.504
- C4-C5: 1.510
- C5-C6: 1.506
- C6:C7: 1.396
- C7:C8: 1.389
- C8:C9: 1.391
- C9:C10: 1.390
- C10:C11: 1.392
- C4-C2: 1.503
- C11:C6: 1.394

angle: value (degrees)
- N1-C2-C3: 116.8
- N1-C2-C4: 117.9
- C3-C2-C4: 60.1
- C2-C3-C4: 60.0
- C3-C4-C5: 120.2
- C3-C4-C2: 60.0
- C5-C4-C2: 120.6
- C4-C5-C6: 111.7
- C5-C6-C7: 120.5
- C5-C6-C11: 121.0
- C7-C6-C11: 118.4
- C6-C7-C8: 120.9
- C7-C8-C9: 120.1
- C8-C9-C10: 119.5

N[C@H]1C[C@H]1Oc1ccccc1

bond: length (Å)
- N1-C2: 1.436
- C2-C3: 1.500
- C3-C4: 1.494
- C4-O5: 1.398
- O5-C6: 1.367
- C6:C7: 1.392
- C7:C8: 1.395
- C8:C9: 1.387
- C9:C10: 1.394
- C10:C11: 1.385
- C4-C2: 1.512
- C11:C6: 1.395

angle: value (degrees)
- N1-C2-C3: 118.7
- N1-C2-C4: 121.9
- C3-C2-C4: 59.5
- C2-C3-C4: 60.6
- C3-C4-O5: 114.5
- C3-C4-C2: 59.9
- O5-C4-C2: 117.4
- C4-O5-C6: 116.2
- O5-C6-C7: 124.1
- O5-C6-C11: 115.7
- C7-C6-C11: 120.3
- C6-C7-C8: 119.2
- C7-C8-C9: 120.9
- C8-C9-C10: 119.2

N[C@H]1C[C@@H]1Oc1ccccc1

bond: length (Å)
- N1-C2: 1.436
- C2-C3: 1.508
- C3-C4: 1.488
- C4-O5: 1.397
- O5-C6: 1.366
- C6:C7: 1.392
- C7:C8: 1.394
- C8:C9: 1.387
- C9:C10: 1.394
- C10:C11: 1.385
- C4-C2: 1.496
- C11:C6: 1.395

angle: value (degrees)
- N1-C2-C3: 116.8
- N1-C2-C4: 116.9
- C3-C2-C4: 59.4
- C2-C3-C4: 59.9
- C3-C4-O5: 115.3
- C3-C4-C2: 60.7
- O5-C4-C2: 118.3
- C4-O5-C6: 116.3
- O5-C6-C7: 124.0
- O5-C6-C11: 115.7
- C7-C6-C11: 120.2
- C6-C7-C8: 119.2
- C7-C8-C9: 120.9
- C8-C9-C10: 119.2

N[C@H]1C[C@H]1[SiH3]

bond: length (Å)
- N1-C2: 1.439
- C2-C3: 1.490
- C3-C4: 1.520
- C4-Si5: 1.856
- C4-C2: 1.509

angle: value (degrees)
- N1-C2-C3: 116.4
- N1-C2-C4: 115.5
- C3-C2-C4: 60.9
- C2-C3-C4: 60.2
- C3-C4-Si5: 119.5
- C3-C4-C2: 58.9
- Si5-C4-C2: 118.4

N[C@H]1C[C@@H]1[SiH3]

bond: length (Å)
- N1-C2: 1.438
- C2-C3: 1.491
- C3-C4: 1.519
- C4-Si5: 1.845
- C4-C2: 1.511

angle: value (degrees)
- N1-C2-C3: 116.5
- N1-C2-C4: 116.3
- C3-C2-C4: 60.8
- C2-C3-C4: 60.2
- C3-C4-Si5: 119.7
- C3-C4-C2: 58.9
- Si5-C4-C2: 120.2